Effects of one substituent (computed, gas phase)

Length of the C-C bond

substituent,molecule,length of the C-C bond (Å)
nitro,COc1cccc(C(=O)NC[N+](=O)[O-])c1,1.489
ethyl,CCCNC(=O)c1cccc(OC)c1,1.499
carboxy,COc1cccc(C(=O)NCC(=O)O)c1,1.496
fluoro,COc1cccc(C(=O)NCF)c1,1.495
hydroxy,COc1cccc(C(=O)NCO)c1,1.493
isopropyl,COc1cccc(C(=O)NCC(C)C)c1,1.498
cyano,COc1cccc(C(=O)NCC#N)c1,1.492
trifluoromethyl,COc1cccc(C(=O)NCC(F)(F)F)c1,1.495
hydroxymethyl,COc1cccc(C(=O)NCCO)c1,1.496
vinyl,C=CCNC(=O)c1cccc(OC)c1,1.498
methoxy,COCNC(=O)c1cccc(OC)c1,1.498
formyl,COc1cccc(C(=O)NCC=O)c1,1.496
ethynyl,C#CCNC(=O)c1cccc(OC)c1,1.496
chloro,COc1cccc(C(=O)NCCl)c1,1.494
aminomethyl,COc1cccc(C(=O)NCCN)c1,1.503
methyl,CCNC(=O)c1cccc(OC)c1,1.498
bromo,COc1cccc(C(=O)NCBr)c1,1.493
methoxycarbonyl,COC(=O)CNC(=O)c1cccc(OC)c1,1.497
phenyl,COc1cccc(C(=O)NCc2ccccc2)c1,1.497
tert-butyl,COc1cccc(C(=O)NCC(C)(C)C)c1,1.499
amino,COc1cccc(C(=O)NCN)c1,1.497
dimethylamino,COc1cccc(C(=O)NCN(C)C)c1,1.499
cyclopropyl,COc1cccc(C(=O)NCC2CC2)c1,1.499
H,CNC(=O)c1cccc(OC)c1,1.498
acetyl,COc1cccc(C(=O)NCC(C)=O)c1,1.497
methylsulfonyl,COc1cccc(C(=O)NCS(C)(=O)=O)c1,1.493
mercapto,COc1cccc(C(=O)NCS)c1,1.494
acetamido,COc1cccc(C(=O)NCNC(C)=O)c1,1.495
acetoxy,COc1cccc(C(=O)NCOC(C)=O)c1,1.496
methylthio,COc1cccc(C(=O)NCSC)c1,1.497
carbamoyl,COc1cccc(C(=O)NCC(N)=O)c1,1.494

Length of the N:O bond

substituent,molecule,length of the N:O bond (Å)
methoxycarbonyl,COC(=O)c1cc(-c2ccccc2)on1,1.382
fluoro,Fc1cc(-c2ccccc2)on1,1.392
trifluoromethyl,FC(F)(F)c1cc(-c2ccccc2)on1,1.381
bromo,Brc1cc(-c2ccccc2)on1,1.395
nitro,O=[N+]([O-])c1cc(-c2ccccc2)on1,1.378
carboxy,O=C(O)c1cc(-c2ccccc2)on1,1.376
methylsulfonyl,CS(=O)(=O)c1cc(-c2ccccc2)on1,1.387
methylthio,CSc1cc(-c2ccccc2)on1,1.401
hydroxymethyl,OCc1cc(-c2ccccc2)on1,1.391
acetyl,CC(=O)c1cc(-c2ccccc2)on1,1.381
dimethylamino,CN(C)c1cc(-c2ccccc2)on1,1.401
formyl,O=Cc1cc(-c2ccccc2)on1,1.378
carbamoyl,NC(=O)c1cc(-c2ccccc2)on1,1.381
vinyl,C=Cc1cc(-c2ccccc2)on1,1.388
amino,Nc1cc(-c2ccccc2)on1,1.401
tert-butyl,CC(C)(C)c1cc(-c2ccccc2)on1,1.395
ethynyl,C#Cc1cc(-c2ccccc2)on1,1.385
acetamido,CC(=O)Nc1cc(-c2ccccc2)on1,1.390
aminomethyl,NCc1cc(-c2ccccc2)on1,1.393
phenyl,c1ccc(-c2cc(-c3ccccc3)on2)cc1,1.388
mercapto,Sc1cc(-c2ccccc2)on1,1.399
cyclopropyl,c1ccc(-c2cc(C3CC3)no2)cc1,1.395
ethyl,CCc1cc(-c2ccccc2)on1,1.395
benzyl,c1ccc(Cc2cc(-c3ccccc3)on2)cc1,1.395
H,c1ccc(-c2ccno2)cc1,1.392
cyano,N#Cc1cc(-c2ccccc2)on1,1.378
isopropyl,CC(C)c1cc(-c2ccccc2)on1,1.397
methoxy,COc1cc(-c2ccccc2)on1,1.399
chloro,Clc1cc(-c2ccccc2)on1,1.392
hydroxy,Oc1cc(-c2ccccc2)on1,1.397
acetoxy,CC(=O)Oc1cc(-c2ccccc2)on1,1.388

substituent,molecule,length of the N:O bond (Å)
acetoxy,CC(=O)Oc1cc(O)on1,1.408
H,Oc1ccno1,1.413
carbamoyl,NC(=O)c1cc(O)on1,1.399
hydroxy,Oc1cc(O)on1,1.417
ethynyl,C#Cc1cc(O)on1,1.405
aminomethyl,NCc1cc(O)on1,1.414
isopropyl,CC(C)c1cc(O)on1,1.419
formyl,O=Cc1cc(O)on1,1.397
methylthio,CSc1cc(O)on1,1.421
chloro,Oc1cc(Cl)no1,1.413
ethyl,CCc1cc(O)on1,1.417
carboxy,O=C(O)c1cc(O)on1,1.393
methoxy,COc1cc(O)on1,1.419
bromo,Oc1cc(Br)no1,1.416
fluoro,Oc1cc(F)no1,1.412
tert-butyl,CC(C)(C)c1cc(O)on1,1.414
hydroxymethyl,OCc1cc(O)on1,1.407
methylsulfonyl,CS(=O)(=O)c1cc(O)on1,1.405
acetamido,CC(=O)Nc1cc(O)on1,1.410
phenyl,Oc1cc(-c2ccccc2)no1,1.409
acetyl,CC(=O)c1cc(O)on1,1.400
methyl,Cc1cc(O)on1,1.417
vinyl,C=Cc1cc(O)on1,1.409
nitro,O=[N+]([O-])c1cc(O)on1,1.396
cyano,N#Cc1cc(O)on1,1.397
benzyl,Oc1cc(Cc2ccccc2)no1,1.416
trifluoromethyl,Oc1cc(C(F)(F)F)no1,1.400
cyclopropyl,Oc1cc(C2CC2)no1,1.415
amino,Nc1cc(O)on1,1.422
methoxycarbonyl,COC(=O)c1cc(O)on1,1.402
dimethylamino,CN(C)c1cc(O)on1,1.423
mercapto,Oc1cc(S)no1,1.420